## Isomers of C10H16ClNO2, computed (gas phase, 298.15 K, machine-learned potential, ±0.2 kcal/mol)

isomer	ΔH relative to the lowest isomer listed (kcal/mol)
C[C@@]12C[C@@H](C(=O)O)C[C@@H]1NCC[C@@H]2Cl	0.0
C[C@@]12C[C@@H](C(=O)O)C[C@@H]1NCC[C@H]2Cl	1.3
C[C@@]12C[C@@H](C(=O)O)C[C@H]1NCC[C@H]2Cl	3.3
C[C@@]12C[C@@H](C(=O)O)C[C@H]1NCC[C@@H]2Cl	4.1